## Bond lengths and angles (computed, gas phase, atoms numbered as in the SMILES, hydrogens last)

### CN(C)[C@@H](Br)CCCl

bond	length (Å)
C1-N2	1.452
N2-C3	1.452
N2-C4	1.385
C4-Br5	2.100
C4-C6	1.513
C6-C7	1.513
C7-Cl8	1.790

angle	value (degrees)
C1-N2-C3	112.4
C1-N2-C4	116.8
C3-N2-C4	114.4
N2-C4-Br5	112.0
N2-C4-C6	115.6
Br5-C4-C6	105.6
C4-C6-C7	113.7
C6-C7-Cl8	111.4

### C=Cc1cc(CO[C@@H]2CC[C@@H]3NCS[C@@H]3C2)ccn1

bond	length (Å)
C1=C2	1.336
C2-C3	1.470
C3:C4	1.398
C4:C5	1.386
C5-C6	1.509
C6-O7	1.410
O7-C8	1.421
C8-C9	1.522
C9-C10	1.527
C10-C11	1.522
C11-N12	1.460
N12-C13	1.442
C13-S14	1.863
S14-C15	1.818
C15-C16	1.527
C5:C17	1.392
C17:C18	1.387
C18:N19	1.335
N19:C3	1.341
C16-C8	1.517
C15-C11	1.541

angle	value (degrees)
C1-C2-C3	126.0
C2-C3-C4	122.8
C2-C3-N19	115.0
C4-C3-N19	122.1
C3-C4-C5	119.7
C4-C5-C6	120.9
C4-C5-C17	118.0
C6-C5-C17	121.0
C5-C6-O7	113.6
C6-O7-C8	114.7
O7-C8-C9	113.9
O7-C8-C16	106.1
C9-C8-C16	109.9
C8-C9-C10	109.8

### C=Cc1cc(CO[C@@H]2CC[C@@H]3NCS[C@H]3C2)ccn1

bond	length (Å)
C1=C2	1.335
C2-C3	1.470
C3:C4	1.394
C4:C5	1.391
C5-C6	1.509
C6-O7	1.411
O7-C8	1.431
C8-C9	1.529
C9-C10	1.531
C10-C11	1.514
C11-N12	1.455
N12-C13	1.447
C13-S14	1.868
S14-C15	1.813
C15-C16	1.517
C5:C17	1.388
C17:C18	1.393
C18:N19	1.328
N19:C3	1.344
C16-C8	1.526
C15-C11	1.528

angle	value (degrees)
C1-C2-C3	124.0
C2-C3-C4	119.7
C2-C3-N19	118.0
C4-C3-N19	122.3
C3-C4-C5	119.8
C4-C5-C6	120.7
C4-C5-C17	117.7
C6-C5-C17	121.5
C5-C6-O7	112.8
C6-O7-C8	113.4
O7-C8-C9	110.7
O7-C8-C16	106.8
C9-C8-C16	112.2
C8-C9-C10	113.0